**Conformers (calculated, isolated molecules, atoms numbered as in the SMILES, hydrogens last, machine-learned potential, ±0.1 kcal/mol)**

CC(C)(C)[C@@H]1CCC[C@@H](CO[C@H]2Cc3nc(Cl)ncc32)[C@]1(N)S

| conformer | shape | relative energy (kcal/mol) |
| --- | --- | --- |
| 1 | C1-C2-C5-C6 170°; C8-C9-C10-O11 176°; C9-C10-O11-C12 177°; C10-O11-C12-C13 75°; C9-C21-N22-H47 173° | 0.00 |
| 2 | C1-C2-C5-C6 169°; C8-C9-C10-O11 176°; C9-C10-O11-C12 179°; C10-O11-C12-C13 -174°; C9-C21-N22-H47 173°; hydrogen bond N22-H···O11 2.30 Å | 0.01 |
| 3 | C1-C2-C5-C6 -79°; C8-C9-C10-O11 66°; C9-C10-O11-C12 169°; C10-O11-C12-C13 80°; C9-C21-N22-H47 -169°; C2 on C5 equatorial; C10 on C9 axial; N22 on C21 equatorial; S23 on C21 axial | 0.96 |
| 4 | C1-C2-C5-C6 -78°; C8-C9-C10-O11 -55°; C9-C10-O11-C12 176°; C10-O11-C12-C13 -63°; C9-C21-N22-H47 -170°; C2 on C5 equatorial; C10 on C9 axial; N22 on C21 equatorial; S23 on C21 axial | 1.01 |
| 5 | C1-C2-C5-C6 171°; C8-C9-C10-O11 -69°; C9-C10-O11-C12 -75°; C10-O11-C12-C13 -162°; C9-C21-N22-H47 175° | 1.56 |

C=C[C@@H]1CC[C@@]2(S(C)(=O)=O)CCC[C@@H]2C1

| conformer | shape | relative energy (kcal/mol) |
| --- | --- | --- |
| 1 | C1-C2-C3-C4 -118°; C5-C6-S7-C8 51°; C2 on C3 equatorial; S7 on C6 axial; C11 on C6 equatorial; C13 on C14 equatorial | 0.00 |
| 2 | C1-C2-C3-C4 122°; C5-C6-S7-C8 51°; C2 on C3 equatorial; S7 on C6 axial; C11 on C6 equatorial; C13 on C14 equatorial | 0.78 |
| 3 | C1-C2-C3-C4 -119°; C5-C6-S7-C8 161°; C2 on C3 equatorial; S7 on C6 axial; C11 on C6 equatorial; C13 on C14 equatorial | 1.59 |
| 4 | C1-C2-C3-C4 3°; C5-C6-S7-C8 159°; C2 on C3 equatorial; S7 on C6 axial; C11 on C6 equatorial; C13 on C14 equatorial | 2.46 |
| 5 | C1-C2-C3-C4 126°; C5-C6-S7-C8 -87°; C2 on C3 equatorial; S7 on C6 axial; C11 on C6 equatorial; C13 on C14 equatorial | 3.22 |

C=C[C@@H]1CC[C@@]2(S(C)(=O)=O)CCC[C@H]2C1

| conformer | shape | relative energy (kcal/mol) |
| --- | --- | --- |
| 1 | C1-C2-C3-C4 -119°; C5-C6-S7-C8 63°; C2 on C3 equatorial; S7 on C6 axial; C11 on C6 equatorial; C13 on C14 axial | 0.00 |
| 2 | C1-C2-C3-C4 123°; C5-C6-S7-C8 67°; C2 on C3 equatorial; S7 on C6 axial; C11 on C6 equatorial; C13 on C14 axial | 0.69 |
| 3 | C1-C2-C3-C4 -121°; C5-C6-S7-C8 179°; C2 on C3 equatorial; S7 on C6 axial; C11 on C6 equatorial; C13 on C14 axial | 0.91 |
| 4 | C1-C2-C3-C4 4°; C5-C6-S7-C8 178°; C2 on C3 equatorial; S7 on C6 axial; C11 on C6 equatorial; C13 on C14 axial | 1.52 |
| 5 | C1-C2-C3-C4 121°; C5-C6-S7-C8 176°; C2 on C3 equatorial; S7 on C6 axial; C11 on C6 equatorial; C13 on C14 axial | 1.89 |

C=C[C@@H]1CC[C@]2(S(C)(=O)=O)CCC[C@@H]2C1

| conformer | shape | relative energy (kcal/mol) |
| --- | --- | --- |
| 1 | C1-C2-C3-C4 -120°; C5-C6-S7-C8 -49°; C2 on C3 equatorial; S7 on C6 equatorial; C11 on C6 axial; C13 on C14 equatorial | 0.00 |
| 2 | C1-C2-C3-C4 2°; C5-C6-S7-C8 -49°; C2 on C3 equatorial; S7 on C6 equatorial; C11 on C6 axial; C13 on C14 equatorial | 0.26 |
| 3 | C1-C2-C3-C4 -120°; C5-C6-S7-C8 73°; C2 on C3 equatorial; S7 on C6 equatorial; C11 on C6 axial; C13 on C14 equatorial | 0.68 |
| 4 | C1-C2-C3-C4 120°; C5-C6-S7-C8 73°; C2 on C3 equatorial; S7 on C6 equatorial; C11 on C6 axial; C13 on C14 equatorial | 1.00 |
| 5 | C1-C2-C3-C4 -118°; C5-C6-S7-C8 -63° | 1.57 |

C=C[C@@H]1CC[C@]2(S(C)(=O)=O)CCC[C@H]2C1

| conformer | shape | relative energy (kcal/mol) |
| --- | --- | --- |
| 1 | C1-C2-C3-C4 -7°; C5-C6-S7-C8 -52°; C2 on C3 axial; S7 on C6 axial; C11 on C6 equatorial; C13 on C14 equatorial | 0.00 |
| 2 | C1-C2-C3-C4 -119°; C5-C6-S7-C8 -51°; C2 on C3 axial; S7 on C6 axial; C11 on C6 equatorial; C13 on C14 equatorial | 0.59 |
| 3 | C1-C2-C3-C4 -7°; C5-C6-S7-C8 -160°; C2 on C3 axial; S7 on C6 axial; C11 on C6 equatorial; C13 on C14 equatorial | 1.54 |
| 4 | C1-C2-C3-C4 -119°; C5-C6-S7-C8 -160°; C2 on C3 axial; S7 on C6 axial; C11 on C6 equatorial; C13 on C14 equatorial | 2.13 |

CC(=O)[C@@H]1C[C@H](N(C)C)[C@@](NN)(NNCCc2nnsn2)C1

| conformer | shape | relative energy (kcal/mol) |
| --- | --- | --- |
| 1 | C1-C2-C4-C5 54°; C5-C6-N7-C8 -28°; C6-C10-N11-N12 176°; C10-N11-N12-H37 -86°; C6-C10-N13-N14 -80°; hydrogen bond N14-H···N7 2.17 Å | 0.00 |
| 2 | C1-C2-C4-C5 -94°; C5-C6-N7-C8 163°; C6-C10-N11-N12 -55°; C10-N11-N12-H37 37°; C6-C10-N13-N14 -71°; hydrogen bond N12-H···N7 2.19 Å; hydrogen bond N14-H···N21 2.29 Å | 3.11 |
| 3 | C1-C2-C4-C5 -169°; C5-C6-N7-C8 -37°; C6-C10-N11-N12 81°; C10-N11-N12-H37 -49°; C6-C10-N13-N14 -159°; hydrogen bond N12-H···N7 2.12 Å | 3.63 |
| 4 | C1-C2-C4-C5 40°; C5-C6-N7-C8 171°; C6-C10-N11-N12 -162°; C10-N11-N12-H37 39°; C6-C10-N13-N14 61° | 4.87 |
| 5 | C1-C2-C4-C5 -61°; C5-C6-N7-C8 82°; C6-C10-N11-N12 -162°; C10-N11-N12-H37 35°; C6-C10-N13-N14 -57°; hydrogen bond N11-H···N7 2.23 Å | 5.78 |